Conformers, calculated (gas phase, atoms numbered as in the SMILES, hydrogens last, ±0.1 kcal/mol)

C[S@@](=O)/C=C\[C@H](C=O)C(N)=O

| conformer | shape | relative energy (kcal/mol) |
| --- | --- | --- |
| 1 | C1-S2-C4-C5 -125°; C4-C5-C6-C7 -148°; C5-C6-C7-O8 10°; C5-C6-C9-N10 -85°; C6-C9-N10-H19 -1°; hydrogen bond N10-H···O3 1.92 Å | 0.00 |
| 2 | C1-S2-C4-C5 -132°; C4-C5-C6-C7 -142°; C5-C6-C7-O8 113°; C5-C6-C9-N10 -93°; C6-C9-N10-H19 7°; hydrogen bond N10-H···O3 1.95 Å | 1.69 |
| 3 | C1-S2-C4-C5 -90°; C4-C5-C6-C7 -123°; C5-C6-C7-O8 -108°; C5-C6-C9-N10 106°; C6-C9-N10-H19 177°; hydrogen bond N10-H···O8 1.95 Å | 3.26 |

CS[C@@H]1CC[C@@H](C(C)=O)NC1

| conformer | shape | relative energy (kcal/mol) |
| --- | --- | --- |
| 1 | C1-S2-C3-C4 -70°; C5-C6-C7-C8 -42°; S2 on C3 equatorial; C7 on C6 equatorial | 0.00 |
| 2 | C1-S2-C3-C4 59°; C5-C6-C7-C8 -88°; S2 on C3 equatorial; C7 on C6 equatorial | 0.60 |
| 3 | C1-S2-C3-C4 -68°; C5-C6-C7-C8 -165°; S2 on C3 equatorial; C7 on C6 equatorial | 0.88 |
| 4 | C1-S2-C3-C4 -71°; C5-C6-C7-C8 61°; S2 on C3 equatorial; C7 on C6 equatorial | 1.22 |
| 5 | C1-S2-C3-C4 57°; C5-C6-C7-C8 62°; S2 on C3 equatorial; C7 on C6 equatorial | 1.51 |

CS[C@@H]1CC[C@H](C(C)=O)NC1

| conformer | shape | relative energy (kcal/mol) |
| --- | --- | --- |
| 1 | C1-S2-C3-C4 -169°; C5-C6-C7-C8 44°; S2 on C3 equatorial; C7 on C6 axial | 0.00 |
| 2 | C1-S2-C3-C4 -73°; C5-C6-C7-C8 53° | 3.38 |
| 3 | C1-S2-C3-C4 177°; C5-C6-C7-C8 54° | 3.68 |
| 4 | C1-S2-C3-C4 55°; C5-C6-C7-C8 55° | 4.60 |
| 5 | C1-S2-C3-C4 -73°; C5-C6-C7-C8 -165° | 5.09 |